**Proton affinities (calculated, isolated molecules, 298.15 K, machine-learned potential, ±1.9 kJ/mol)**

**c1csc(C2=NOCC2)c1**

ion formed	atom	proton affinity (kJ/mol)
c1csc(C2=[NH+]OCC2)c1	N	900
c1csc(C2=N[OH+]CC2)c1	O	808

**BrN1CCCO1**

ion formed	atom	proton affinity (kJ/mol)
Br[NH+]1CCCO1	N	848
BrN1CCC[OH+]1	O	765

**C#CCN1CCCO1**

ion formed	atom	proton affinity (kJ/mol)
C#CC[NH+]1CCCO1	N	924
C#CCN1CCC[OH+]1	O	828